# Calculated conformers (isolated molecules, atoms numbered as in the SMILES, hydrogens last, ±0.4 kJ/mol)

## O=C(CF)C(=O)CC(F)(F)F

conformer: shape | relative energy (kJ/mol)
- 1: O1-C2-C3-F4 1°; O1-C2-C5-O6 180°; C2-C5-C7-C8 -179°; C5-C7-C8-F9 -61° | 0.0
- 2: O1-C2-C3-F4 1°; O1-C2-C5-O6 167°; C2-C5-C7-C8 -92°; C5-C7-C8-F9 56° | 1.0
- 3: O1-C2-C3-F4 -145°; O1-C2-C5-O6 -134°; C2-C5-C7-C8 78°; C5-C7-C8-F9 -56° | 6.0

15
O=C(CF)C(=O)CC(F)(F)F conformer 1, 0.0 kJ/mol
O 1.1656 -0.6827 1.7398
C 0.0645 -0.7665 1.2597
C -1.0783 -1.5347 1.8787
F -0.6787 -2.0995 3.0556
C -0.2684 -0.0693 -0.0627
O -1.3772 -0.1743 -0.5269
C 0.8674 0.7105 -0.6760
C 0.5028 1.4020 -1.9626
F 0.1305 0.5377 -2.9065
F -0.4854 2.2808 -1.7940
F 1.5597 2.0759 -2.4333
H -1.9159 -0.8599 2.0585
H -1.4113 -2.3122 1.1902
H 1.7056 0.0389 -0.8593
H 1.2191 1.4536 0.0389

15
O=C(CF)C(=O)CC(F)(F)F conformer 2, 1.0 kJ/mol
O -0.9363 1.7440 -0.1107
C -0.3846 0.9318 -0.8067
C 0.2340 1.2408 -2.1490
F 0.0839 2.5656 -2.4410
C -0.2979 -0.5384 -0.3843
O 0.0450 -1.3685 -1.1919
C -0.6755 -0.8682 1.0424
C 0.5446 -0.8403 1.9319
F 1.1671 0.3434 1.8661
F 0.2128 -1.0540 3.2046
F 1.4314 -1.7735 1.5813
H -0.2441 0.6354 -2.9191
H 1.2949 0.9867 -2.1261
H -1.0947 -1.8698 1.0771
H -1.3806 -0.1350 1.4254

15
O=C(CF)C(=O)CC(F)(F)F conformer 3, 6.0 kJ/mol
O -1.7150 -1.2330 -0.0606
C -1.2292 -0.1927 -0.4316
C -1.5210 0.4208 -1.7809
F -0.3885 1.0467 -2.2510
C -0.3770 0.6319 0.5365
O -0.5666 1.8203 0.6085
C 0.5699 -0.1250 1.4389
C 1.8056 -0.5578 0.6883
F 1.4899 -1.2896 -0.3889
F 2.5137 0.4890 0.2629
F 2.6001 -1.2987 1.4607
H -1.8151 -0.3660 -2.4709
H -2.3171 1.1588 -1.6831
H 0.8712 0.5180 2.2604
H 0.0792 -1.0227 1.8108

## NC[C@@H](C(=O)NCC(F)(F)F)C(F)(F)F

- 1: H16-N1-C2-C3 -72°; N1-C2-C3-C4 -65°; C2-C3-C4-O5 -143°; C3-C4-N6-C7 177°; C4-N6-C7-C8 -106°; hydrogen bond N6-H···N1 1.97 Å | 0.0
- 2: H16-N1-C2-C3 164°; N1-C2-C3-C4 64°; C2-C3-C4-O5 13°; C3-C4-N6-C7 -180°; C4-N6-C7-C8 -109° | 3.2
- 3: H16-N1-C2-C3 80°; N1-C2-C3-C4 77°; C2-C3-C4-O5 122°; C3-C4-N6-C7 171°; C4-N6-C7-C8 -102°; hydrogen bond N6-H···N1 2.04 Å | 3.4
- 4: H16-N1-C2-C3 -169°; N1-C2-C3-C4 76°; C2-C3-C4-O5 130°; C3-C4-N6-C7 179°; C4-N6-C7-C8 116°; hydrogen bond N6-H···N1 2.00 Å | 5.6
- 5: H16-N1-C2-C3 59°; N1-C2-C3-C4 62°; C2-C3-C4-O5 13°; C3-C4-N6-C7 -180°; C4-N6-C7-C8 -112° | 7.2